**Computed geometry and vibrations of CC(=O)/N=C/C=C/C(=O)O, C6H7NO3 (gas phase, Å, at the energy minimum)**

17
CC(=O)/N=C/C=C/C(=O)O
H -0.9370 3.8326 -1.2979
H -0.7175 2.5887 -2.5123
H 2.5734 -4.1772 1.8695
C 1.9201 -2.4966 1.3887
H -1.3021 -0.4923 -0.2855
N -0.4639 1.3944 -0.1625
O 1.7689 -3.8338 1.4608
H 1.5293 0.0879 0.9194
O -2.7545 1.6078 -0.3183
C 0.7370 -1.8565 0.7740
C -0.4527 0.1286 0.0091
C 0.6967 -0.5289 0.6078
H -2.3484 3.2634 -2.2245
C -1.4111 2.9704 -1.7648
C -1.6606 1.9305 -0.7148
H -0.0799 -2.4970 0.4714
O 2.9022 -1.9220 1.7802

Harmonic vibrations (cm^-1): 38, 69, 79, 96, 119, 186, 204, 274, 300, 376, 450, 547, 595, 617, 630, 672, 736, 866, 890, 955, 999, 1013, 1020, 1066, 1145, 1194, 1238, 1261, 1305, 1370, 1398, 1413, 1475, 1483, 1656, 1699, 1771, 1805, 3057, 3067, 3129, 3176, 3198, 3201, 3774
Zero-point energy: 332.6 kJ/mol
Entropy at 298.15 K (vibrations below 60 cm^-1 counted as 60): 430.8 J/(mol K)
Rotational constants (GHz): 5.083, 0.420, 0.399